Electron affinities of radicals, calculated (isolated molecules, 298.15 K, ±0.5 kcal/mol):

radical,anion,electron affinity (kcal/mol)
[C]#Cc1ccc(C#C)s1,[C-]#Cc1ccc(C#C)s1,76.7
[C]#Cc1ccc(C#N)s1,[C-]#Cc1ccc(C#N)s1,87.1
[C]#Cc1ccc(C(=O)O)s1,[C-]#Cc1ccc(C(=O)O)s1,82.8
C#Cc1ccc(C([O])=O)s1,C#Cc1ccc(C(=O)[O-])s1,91.2
[C]#Cc1ccc(C(C)(C)C)s1,[C-]#Cc1ccc(C(C)(C)C)s1,69.7
[C]#Cc1ccc(S)s1,[C-]#Cc1ccc(S)s1,74.8
C#Cc1ccc([S])s1,C#Cc1ccc([S-])s1,58.7
[C]#Cc1ccc([N+](=O)[O-])s1,[C-]#Cc1ccc([N+](=O)[O-])s1,90.4